Bond dissociation enthalpy by substituent, computed (isolated molecules, 298.15 K, ±2 kJ/mol):

substituent	molecule	product	bond dissociation enthalpy (kJ/mol)
dimethylamino	CC(CCCN)N(C)C	[CH3] + CN(C)[CH]CCCN	337.5
acetyl	CC(=O)C(C)CCCN	CC(=O)[CH]CCCN + [CH3]	338.5
tert-butyl	CC(CCCN)C(C)(C)C	[CH3] + CC(C)(C)[CH]CCCN	359.6
cyclopropyl	CC(CCCN)C1CC1	[CH3] + NCCC[CH]C1CC1	361.8
methylsulfonyl	CC(CCCN)S(C)(=O)=O	[CH3] + CS(=O)(=O)[CH]CCCN	369.2

substituent	molecule	product	bond dissociation enthalpy (kJ/mol)
benzyl	O=C(O)C1CCN(Cc2ccccc2)C1	O=C(O)[C]1CCN(Cc2ccccc2)C1 + [H]	374.2
aminomethyl	NCN1CCC(C(=O)O)C1	NCN1CC[C](C(=O)O)C1 + [H]	376.3
formyl	O=CN1CCC(C(=O)O)C1	O=CN1CC[C](C(=O)O)C1 + [H]	380.5
fluoro	O=C(O)C1CCN(F)C1	O=C(O)[C]1CCN(F)C1 + [H]	380.6
carbamoyl	NC(=O)N1CCC(C(=O)O)C1	NC(=O)N1CC[C](C(=O)O)C1 + [H]	383.3

substituent	molecule	product	bond dissociation enthalpy (kJ/mol)
chloro	CN(CC=O)C(=O)CCl	C[N]CC=O + O=[C]CCl	381.2
H	CC(=O)N(C)CC=O	C[C]=O + C[N]CC=O	381.3
methyl	CCC(=O)N(C)CC=O	CC[C]=O + C[N]CC=O	381.4
formyl	CN(CC=O)C(=O)CC=O	C[N]CC=O + O=[C]CC=O	387.6
carboxy	CN(CC=O)C(=O)CC(=O)O	C[N]CC=O + O=[C]CC(=O)O	395.8